# Calculated deprotonation enthalpies (gas phase, 298.15 K, machine-learned potential, ±0.5 kcal/mol)

## C#CCOC(F)(F)F

| ion formed | atom | deprotonation enthalpy (kcal/mol) |
| --- | --- | --- |
| [C-]#CCOC(F)(F)F | C | 366.4 |

## Cc1nc(CN)c(N)o1

| ion formed | atom | deprotonation enthalpy (kcal/mol) |
| --- | --- | --- |
| Cc1nc(CN)c([NH-])o1 | N | 358.2 |
| Cc1nc(C[NH-])c(N)o1 | N | 382.9 |

## CCc1ccnc(C(C)=O)c1

| ion formed | atom | deprotonation enthalpy (kcal/mol) |
| --- | --- | --- |
| [CH2-]C(=O)c1cc(CC)ccn1 | C | 363.5 |

## ON=C(Cc1ccccc1)c1ccc(Cl)cc1

| ion formed | atom | deprotonation enthalpy (kcal/mol) |
| --- | --- | --- |
| [O-]N=C(Cc1ccccc1)c1ccc(Cl)cc1 | O | 344.5 |

## CC(C)c1cscc1CN

| ion formed | atom | deprotonation enthalpy (kcal/mol) |
| --- | --- | --- |
| CC(C)c1cscc1C[NH-] | N | 387.8 |

## CC(=O)CC(=N)OCOC(C)=O

| ion formed | atom | deprotonation enthalpy (kcal/mol) |
| --- | --- | --- |
| CC(=O)[CH-]C(=N)OCOC(C)=O | C | 340.7 |
| [CH2-]C(=O)CC(=N)OCOC(C)=O | C | 353.9 |
| [CH2-]C(=O)OCOC(=N)CC(C)=O | C | 358.0 |